Deprotonation enthalpies of O=CCNC(=O)Cc1ccncc1, computed (isolated molecules, 298.15 K, ±2 kJ/mol):

ion formed: atom; deprotonation enthalpy (kJ/mol)
O=CC[N-]C(=O)Cc1ccncc1: N; 1435
O=CCNC(=O)[CH-]c1ccncc1: C; 1437
O=C[CH-]NC(=O)Cc1ccncc1: C; 1444